Computed enthalpies of homolysis of NCc1cccc(-c2ccco2)c1 (gas phase, 298.15 K, machine-learned potential, ±2 kJ/mol)

bond: radicals formed, enthalpy of homolysis (kJ/mol)
C-N: [NH2] + [CH2]c1cccc(-c2ccco2)c1, 306.3
C-H: N[CH]c1cccc(-c2ccco2)c1 + [H], 335.3
C-C: [CH2]N + [c]1cccc(-c2ccco2)c1, 398.6
N-H: [NH]Cc1cccc(-c2ccco2)c1 + [H], 418.1
C-H: NCc1c[c]cc(-c2ccco2)c1 + [H], 470.6
C-H: NCc1[c]c(-c2ccco2)ccc1 + [H], 471.1
C-H: NCc1cc[c]c(-c2ccco2)c1 + [H], 472.4
C-H: NCc1[c]ccc(-c2ccco2)c1 + [H], 472.4
C-H: NCc1cccc(-c2[c]cco2)c1 + [H], 500.5
C-H: NCc1cccc(-c2cc[c]o2)c1 + [H], 501.4
C-H: NCc1cccc(-c2c[c]co2)c1 + [H], 501.5
C-C: NCc1c[c]ccc1 + [c]1ccco1, 533.9